## Bond lengths and angles (computed, gas phase, atoms numbered as in the SMILES, hydrogens last)

### NC(=O)[C@@H]1CCN[C@@H]1C(=O)Nc1ccncc1

bond: length (Å)
- N1-C2: 1.358
- C2=O3: 1.218
- C2-C4: 1.528
- C4-C5: 1.526
- C5-C6: 1.527
- C6-N7: 1.483
- N7-C8: 1.466
- C8-C9: 1.522
- C9=O10: 1.222
- C9-N11: 1.354
- N11-C12: 1.395
- C12:C13: 1.395
- C13:C14: 1.385
- C14:N15: 1.337
- N15:C16: 1.334
- C16:C17: 1.390
- C8-C4: 1.550
- C17:C12: 1.393

angle: value (degrees)
- N1-C2-O3: 122.6
- N1-C2-C4: 114.9
- O3-C2-C4: 122.4
- C2-C4-C5: 111.1
- C2-C4-C8: 113.0
- C5-C4-C8: 101.5
- C4-C5-C6: 103.2
- C5-C6-N7: 105.5
- C6-N7-C8: 109.2
- N7-C8-C9: 113.8
- N7-C8-C4: 105.0
- C9-C8-C4: 111.9
- C8-C9-O10: 120.4
- C8-C9-N11: 113.4

### NC(=O)[C@@H]1CCN[C@H]1C(=O)Nc1ccncc1

bond: length (Å)
- N1-C2: 1.353
- C2=O3: 1.218
- C2-C4: 1.522
- C4-C5: 1.523
- C5-C6: 1.523
- C6-N7: 1.474
- N7-C8: 1.468
- C8-C9: 1.526
- C9=O10: 1.223
- C9-N11: 1.353
- N11-C12: 1.396
- C12:C13: 1.392
- C13:C14: 1.391
- C14:N15: 1.334
- N15:C16: 1.336
- C16:C17: 1.385
- C8-C4: 1.560
- C17:C12: 1.395

angle: value (degrees)
- N1-C2-O3: 123.7
- N1-C2-C4: 113.5
- O3-C2-C4: 122.7
- C2-C4-C5: 114.2
- C2-C4-C8: 111.5
- C5-C4-C8: 103.9
- C4-C5-C6: 102.5
- C5-C6-N7: 105.2
- C6-N7-C8: 106.2
- N7-C8-C9: 113.0
- N7-C8-C4: 107.5
- C9-C8-C4: 110.1
- C8-C9-O10: 120.6
- C8-C9-N11: 113.6